Calculated geometry of CCc1ccccc1[C@@H](C)[C@@]12CCSC[C@H](/C=N/O)C[C@@H]1CCS2, C20H29NOS2 (isolated molecules, Å, at the energy minimum)

53
CCc1ccccc1[C@@H](C)[C@@]12CCSC[C@H](/C=N/O)C[C@@H]1CCS2 C20H29NOS2
C 2.0718 -0.3846 -3.9444
H 3.0676 2.2673 -4.8078
H 2.7809 -2.1398 -2.0041
C -3.3240 -0.1126 0.3920
C 0.6879 0.0433 0.5814
C 3.2118 0.9626 0.5238
H -1.3356 0.2076 5.3921
H 0.0335 -1.5526 1.8123
H -4.6702 1.5609 0.6515
C 0.2245 -1.4178 0.7465
H -0.7459 -1.5533 0.2634
H 0.0031 0.6192 -2.5411
C -3.4612 -0.4825 2.8545
C -3.9046 1.2305 -0.0497
S 2.0733 0.3073 1.7711
C -2.7045 -0.0406 1.7662
C -0.1761 2.4449 1.0865
H 1.1275 1.4989 -0.9017
H -2.6002 -0.4595 -0.3470
H -4.4436 -0.8997 2.6698
H -3.1334 2.0004 -0.0815
H 3.1194 -0.7570 -0.7247
C 2.7963 0.2791 -0.7670
C -2.9839 -0.4045 4.1554
C 1.8209 -2.3579 -2.4652
C 1.1522 -2.5521 0.3029
H 3.1115 2.0459 0.4504
H 2.0218 -3.0384 -3.2945
C 1.1377 -1.0976 -3.0133
C -1.7239 0.1338 4.3859
C 1.2726 0.4217 -0.8143
H -1.0878 3.0287 1.2127
H 4.2281 0.7212 0.8270
H -0.3602 -0.7810 -1.5717
H 0.0220 0.9901 3.5006
H 0.3757 2.8674 0.2480
H -4.1196 -0.8584 0.4107
O 3.0843 1.3137 -4.9130
H 1.0147 -3.3894 0.9869
C -0.9609 0.5786 3.3145
H 3.2586 0.7482 -1.6338
N 2.1768 0.8831 -3.9303
H -4.3540 1.1575 -1.0397
H 0.4312 2.5650 1.9813
C 0.4626 -0.1951 -1.9811
C -1.4261 0.4935 1.9985
S 0.8286 -3.3235 -1.3098
C -0.5392 0.9756 0.8646
H 2.6488 -0.9664 -4.6624
H -3.5890 -0.7584 4.9782
H 0.3203 -1.4674 -3.6446
H 2.2034 -2.2784 0.3697
H -1.1252 0.9226 -0.0558

Rotational constants (GHz): 0.324, 0.135, 0.131